**Reaction enthalpies from bond strengths, computed (isolated molecules, 298.15 K, bond dissociation enthalpies in kJ/mol, ±2 kJ/mol)**

Cc1cc(Br)n[nH]1 + chloromethane (CCl) → methane (C) + Cc1[nH]nc(Br)c1Cl; broken H-C in Cc1cc(Br)n[nH]1 509.7, C-Cl in chloromethane (CCl) 349.7; formed H-C in methane (C) 438.0, C-Cl in Cc1[nH]nc(Br)c1Cl 429.0; ΔH 859.4 - 867.0 = -7.6 kJ/mol

Cc1cc(C=O)n[nH]1 + hydrogen chloride (Cl) → Cc1cc(Cl)n[nH]1 + formaldehyde (C=O); broken C-C in Cc1cc(C=O)n[nH]1 436.0, Cl-H in hydrogen chloride (Cl) 431.1; formed C-Cl in Cc1cc(Cl)n[nH]1 417.4, C-H in formaldehyde (C=O) 368.5; ΔH 867.1 - 785.9 = 81.2 kJ/mol

Cc1cc(CO)[nH]n1 + hydrogen peroxide (OO) → Cc1cc(O)[nH]n1 + OCO; broken C-C in Cc1cc(CO)[nH]n1 446.0, O-O in hydrogen peroxide (OO) 209.5; formed C-O in Cc1cc(O)[nH]n1 483.2, C-O in OCO 412.8; ΔH 655.5 - 896.0 = -240.5 kJ/mol